**Geometry and vibrations (calculated, isolated molecules, Å, at the energy minimum)**

**N#C[C@@](N)(CCl)C(F)F, C4H5ClF2N2**

Vibrational wavenumbers, cm⁻¹: 83, 94, 135, 146, 187, 252, 310, 334, 363, 419, 445, 562, 595, 703, 746, 799, 885, 929, 1008, 1119, 1143, 1158, 1244, 1275, 1297, 1358, 1383, 1420, 1479, 1660, 2287, 3100, 3118, 3176, 3512, 3598
Zero-point energy: 253.1 kJ/mol
Entropy at 298.15 K (vibrations below 60 cm^-1 counted as 60): 399.5 J/(mol K)
Rotational constants (GHz): 2.102, 0.923, 0.865

14
N#C[C@@](N)(CCl)C(F)F
N -1.4626 0.4285 0.1067
H 1.7653 0.0767 1.0403
Cl 0.1240 0.0415 2.7153
H 0.4224 1.4629 -1.3863
F 1.7020 -0.0665 -1.5045
C 0.4376 0.3758 -1.3332
H 0.7536 1.5488 1.0380
C -0.1234 -0.1113 0.0037
C 0.7553 0.4649 1.1117
H -2.0697 -0.0006 -0.5791
H -1.8399 0.2359 1.0258
N -0.0786 -2.7471 0.0674
F -0.3131 -0.1178 -2.3420
C -0.0728 -1.5916 0.0360

**N#C[C@@](N)(CCl)[C@H]1CO1, C5H7ClN2O**

Vibrational wavenumbers, cm⁻¹: 71, 96, 142, 152, 192, 250, 306, 337, 367, 421, 472, 588, 656, 699, 775, 862, 882, 894, 940, 994, 1023, 1104, 1122, 1175, 1175, 1235, 1264, 1284, 1312, 1356, 1434, 1474, 1533, 1656, 2282, 3095, 3124, 3144, 3166, 3223, 3502, 3590
Zero-point energy: 319.2 kJ/mol
Entropy at 298.15 K (vibrations below 60 cm^-1 counted as 60): 398.6 J/(mol K)
Rotational constants (GHz): 2.420, 0.929, 0.840

16
N#C[C@@](N)(CCl)[C@H]1CO1
H 0.3043 2.1912 -1.0048
C -0.9042 0.4146 -0.5057
H -0.9350 -0.6772 1.9186
H 0.1997 0.7023 1.9665
H -1.5202 2.4383 -1.0925
N -0.0324 -1.7981 -0.2959
C -0.6845 1.7537 -1.0447
H 0.6680 -2.4075 0.1078
O -0.7963 0.6121 -1.9066
C 1.5196 0.0937 -0.2899
H 0.0350 -1.8633 -1.3039
Cl 1.2416 -1.3336 2.4813
N 2.5534 0.4935 -0.6195
H -1.8936 0.1284 -0.1658
C 0.1934 -0.4266 0.1196
C 0.0511 -0.3213 1.6356